## Bonds broken and formed, computed (gas phase, 298.15 K, bond dissociation enthalpies in kJ/mol, from a machine-learned potential, ±2 kJ/mol)

C#Cc1cnc(C(=O)O)nc1 + hydrogen bromide (Br) -> bromoacetylene (C#CBr) + O=C(O)c1ncccn1; broken C-C in C#Cc1cnc(C(=O)O)nc1 590, Br-H in hydrogen bromide (Br) 365; formed C-Br in bromoacetylene (C#CBr) 399, C-H in O=C(O)c1ncccn1 482; ΔH 955 - 881 = 74 kJ/mol